# Conformers, computed (gas phase, atoms numbered as in the SMILES, hydrogens last, ±0.4 kJ/mol)

## CC(=O)C/N=C\CN(C)C

conformer: shape | energy above the lowest (kJ/mol)
1: C1-C2-C4-N5 158°; C2-C4-N5-C6 72°; N5-C6-C7-N8 138°; C6-C7-N8-C9 -69° | 0.00
2: C1-C2-C4-N5 -21°; C2-C4-N5-C6 -155°; N5-C6-C7-N8 168°; C6-C7-N8-C9 -71° | 1.96
3: C1-C2-C4-N5 27°; C2-C4-N5-C6 145°; N5-C6-C7-N8 -159°; C6-C7-N8-C9 -168° | 2.16
4: C1-C2-C4-N5 -169°; C2-C4-N5-C6 89°; N5-C6-C7-N8 -57°; C6-C7-N8-C9 -65° | 2.30
5: C1-C2-C4-N5 65°; C2-C4-N5-C6 88°; N5-C6-C7-N8 -144°; C6-C7-N8-C9 70° | 3.13

## CC(=O)C/N=C\CNC(C)=O

1: C1-C2-C4-N5 75°; C2-C4-N5-C6 102°; N5-C6-C7-N8 -74°; C6-C7-N8-C9 -98°; C7-N8-C9-C10 175°; hydrogen bond N8-H···O3 2.06 Å | 0.00
2: C1-C2-C4-N5 -69°; C2-C4-N5-C6 -101°; N5-C6-C7-N8 72°; C6-C7-N8-C9 82°; C7-N8-C9-C10 -174°; hydrogen bond N8-H···O3 2.11 Å | 0.05
3: C1-C2-C4-N5 83°; C2-C4-N5-C6 104°; N5-C6-C7-N8 -76°; C6-C7-N8-C9 -123°; C7-N8-C9-C10 178°; hydrogen bond N8-H···O3 2.02 Å | 0.12
4: C1-C2-C4-N5 157°; C2-C4-N5-C6 72°; N5-C6-C7-N8 116°; C6-C7-N8-C9 -81°; C7-N8-C9-C10 178° | 0.69

## CC(=O)C/N=C/CS

1: C1-C2-C4-N5 31°; C2-C4-N5-C6 128°; N5-C6-C7-S8 -113°; C6-C7-S8-H17 62° | 0.00
2: C1-C2-C4-N5 -30°; C2-C4-N5-C6 -126°; N5-C6-C7-S8 -117°; C6-C7-S8-H17 62° | 0.18
3: C1-C2-C4-N5 -159°; C2-C4-N5-C6 -92°; N5-C6-C7-S8 -113°; C6-C7-S8-H17 52° | 1.95

## CC(=O)C/N=C\CS

1: C1-C2-C4-N5 159°; C2-C4-N5-C6 76°; N5-C6-C7-S8 -123°; C6-C7-S8-H17 62° | 0.00
2: C1-C2-C4-N5 -74°; C2-C4-N5-C6 -109°; N5-C6-C7-S8 92°; C6-C7-S8-H17 -63° | 2.78
3: C1-C2-C4-N5 -26°; C2-C4-N5-C6 -151°; N5-C6-C7-S8 114°; C6-C7-S8-H17 -61° | 6.88
4: C1-C2-C4-N5 69°; C2-C4-N5-C6 90°; N5-C6-C7-S8 106°; C6-C7-S8-H17 -58° | 6.89

## CC(=O)C/N=C/C[N+](=O)[O-]

1: C1-C2-C4-N5 156°; C2-C4-N5-C6 77°; N5-C6-C7-N8 -128°; C6-C7-N8-O9 132° | 0.00
2: C1-C2-C4-N5 29°; C2-C4-N5-C6 130°; N5-C6-C7-N8 133°; C6-C7-N8-O9 55° | 0.26
3: C1-C2-C4-N5 -33°; C2-C4-N5-C6 -126°; N5-C6-C7-N8 122°; C6-C7-N8-O9 30° | 0.31
4: C1-C2-C4-N5 155°; C2-C4-N5-C6 78°; N5-C6-C7-N8 136°; C6-C7-N8-O9 -125° | 3.78

## CC(=O)NC/C=N\CC#N

1: C1-C2-N4-C5 179°; C2-N4-C5-C6 115°; N4-C5-C6-N7 -59°; C6-N7-C8-C9 95° | 0.00
2: C1-C2-N4-C5 -178°; C2-N4-C5-C6 -116°; N4-C5-C6-N7 56°; C6-N7-C8-C9 -95° | 0.14
3: C1-C2-N4-C5 179°; C2-N4-C5-C6 -76°; N4-C5-C6-N7 119°; C6-N7-C8-C9 68° | 0.50
4: C1-C2-N4-C5 175°; C2-N4-C5-C6 -82°; N4-C5-C6-N7 -103°; C6-N7-C8-C9 59° | 0.66